Electron affinities of radicals, calculated (isolated molecules, 298.15 K, from a machine-learned potential, ±2 kJ/mol)

radical,anion,electron affinity (kJ/mol)
[NH]CCn1nnc2c1N(C=NO)C(C(F)(F)F)C2,[NH-]CCn1nnc2c1N(C=NO)C(C(F)(F)F)C2,188.2
[CH2]C(=O)Nc1ccc(C=O)cc1,[CH2-]C(=O)Nc1ccc(C=O)cc1,226.7
NCCn1nnc2c1N(C=N[O])C(C(F)(F)F)C2,NCCn1nnc2c1N(C=N[O-])C(C(F)(F)F)C2,235.5
[CH2]C(=O)OC(O)(O)CC1CC1,[CH2-]C(=O)OC(O)(O)CC1CC1,238.1
CC(C)(C)C1C[C](C=O)C(=O)O1,CC(C)(C)C1C[C-](C=O)C(=O)O1,279.6
CC(=O)[N]c1ccc(C=O)cc1,CC(=O)[N-]c1ccc(C=O)cc1,304.5